One bond to hydrogen stretched or pressed: calculated positions (Å) and forces (eV/Å, ±0.009); atoms in the order of the SMILES, hydrogens last

molecule,bond,relaxed length (Å),length (Å),"force on H, away from its neighbour (eV/Å)",energy above the relaxed shape (eV)
C=C(C)CC(OC)(OC)[N+](=O)[O-],C1–H13,1.082,0.995,3.872,0.153
COc1ccc([C@H]2COC(=O)[C@@H]2[SiH3])cc1,C7–H21,1.094,0.963,6.186,0.355
CS[C@H]1C[C@H]1C1CCC1,C1–H11,1.088,1.304,-4.006,0.532
FCCSSCCl,C6–H12,1.084,1.192,-2.689,0.161
C=CC[C@H]1NC(=O)[C@@H]1[S@](C)=O,C3–H16,1.093,1.311,-3.821,0.512
N#CC/C=C\CCC#N,C3–H11,1.088,1.196,-2.683,0.161

## C=C(C)CC(OC)(OC)[N+](=O)[O-]

{"atoms": ["C", "C", "C", "C", "C", "O", "C", "O", "C", "N", "O", "O", "H", "H", "H", "H", "H", "H", "H", "H", "H", "H", "H", "H", "H"],
 "positions": [[0.169, 2.362, 1.638], [0.654, 1.201, 1.192], [2.073, 1.066, 0.724], [-0.216, -0.03, 1.209], [-0.304, -0.728, -0.14], [-0.577, 0.06, -1.218], [-1.727, 0.9, -1.118], [0.841, -1.438, -0.353], [0.982, -2.056, -1.637], [-1.469, -1.817, -0.03], [-2.096, -2.079, -1.042], [-1.609, -2.361, 1.051], [0.74, 3.176, 1.678], [-0.852, 2.454, 1.983], [2.615, 1.995, 0.883], [2.581, 0.262, 1.256], [2.11, 0.816, -0.335], [0.181, -0.767, 1.907], [-1.218, 0.226, 1.548], [-1.858, 1.334, -2.102], [-2.613, 0.319, -0.866], [-1.564, 1.688, -0.388], [0.18, -2.77, -1.817], [1.934, -2.574, -1.596], [0.991, -1.311, -2.427]],
 "forces": [[-2.113, -3.021, -0.148], [-0.09, -0.083, 0.002], [-0.022, 0.037, 0.005], [0.033, -0.033, -0.004], [-0.029, 0.004, 0.028], [-0.008, 0.017, -0.016], [0.017, -0.031, -0.012], [0.017, -0.008, -0.008], [-0.021, -0.028, 0.003], [0.002, 0.011, 0.021], [-0.002, -0.003, -0.007], [0.004, -0.005, -0.007], [2.224, 3.166, 0.15], [-0.036, -0.064, -0.004], [0.008, 0.0, 0.005], [0.004, -0.009, 0.002], [0.004, -0.006, -0.005], [-0.009, 0.006, -0.006], [0.002, 0.006, -0.004], [0.0, 0.004, -0.01], [-0.006, -0.004, -0.002], [0.002, 0.02, 0.022], [0.012, 0.012, 0.003], [0.006, 0.0, 0.0], [0.002, 0.013, -0.008]]}

## COc1ccc([C@H]2COC(=O)[C@@H]2[SiH3])cc1

{"atoms": ["C", "O", "C", "C", "C", "C", "C", "C", "O", "C", "O", "C", "Si", "C", "C", "H", "H", "H", "H", "H", "H", "H", "H", "H", "H", "H", "H", "H", "H"],
 "positions": [[-2.218, 1.386, -4.148], [-2.659, 1.095, -2.836], [-1.702, 0.858, -1.903], [-2.165, 0.574, -0.616], [-1.268, 0.317, 0.403], [0.113, 0.331, 0.174], [1.093, 0.057, 1.279], [1.017, 1.046, 2.446], [1.553, 0.354, 3.581], [1.456, -0.987, 3.402], [1.768, -1.769, 4.253], [0.927, -1.283, 2.013], [1.798, -2.753, 1.227], [0.555, 0.616, -1.111], [-0.334, 0.88, -2.152], [-1.646, 0.556, -4.564], [-3.115, 1.539, -4.738], [-1.61, 2.291, -4.167], [-3.231, 0.561, -0.441], [-1.653, 0.099, 1.392], [1.983, 0.102, 0.914], [-0.016, 1.325, 2.661], [1.609, 1.942, 2.29], [-0.134, -1.526, 2.124], [3.249, -2.481, 1.236], [1.338, -2.868, -0.171], [1.499, -3.995, 1.955], [1.618, 0.632, -1.314], [0.053, 1.095, -3.136]],
 "forces": [[-0.007, -0.017, -0.011], [-0.022, 0.0, 0.026], [0.054, 0.009, -0.04], [-0.061, -0.002, 0.015], [0.012, -0.01, -0.005], [-0.129, 0.012, 0.039], [-5.44, -0.258, 2.254], [-0.144, -0.003, 0.026], [0.018, 0.009, 0.008], [-0.023, -0.008, -0.005], [0.005, -0.003, -0.004], [-0.077, -0.027, 0.034], [0.01, -0.01, 0.003], [0.031, -0.008, 0.054], [-0.05, -0.006, -0.004], [0.007, -0.01, -0.011], [0.005, 0.0, 0.008], [0.014, 0.023, 0.001], [0.016, 0.002, -0.005], [0.004, 0.005, -0.008], [5.709, 0.288, -2.364], [0.024, 0.015, 0.011], [0.016, 0.003, -0.003], [0.016, -0.01, 0.012], [0.001, -0.005, -0.003], [-0.001, 0.003, -0.004], [-0.002, 0.003, 0.001], [0.011, 0.0, -0.011], [0.005, 0.004, -0.014]]}

## CS[C@H]1C[C@H]1C1CCC1

{"atoms": ["C", "S", "C", "C", "C", "C", "C", "C", "C", "H", "H", "H", "H", "H", "H", "H", "H", "H", "H", "H", "H", "H", "H"],
 "positions": [[-2.328, 1.565, -1.154], [-0.689, 2.311, -1.168], [0.248, 0.938, -1.78], [1.701, 0.862, -1.404], [0.745, -0.171, -0.877], [0.441, -0.225, 0.585], [-0.729, -1.106, 1.085], [0.144, -1.502, 2.295], [1.383, -1.061, 1.486], [-2.348, 0.695, -0.503], [-3.158, 2.464, -0.702], [-2.63, 1.281, -2.161], [0.0, 0.651, -2.794], [2.056, 1.595, -0.693], [2.408, 0.591, -2.174], [0.788, -1.142, -1.359], [0.342, 0.786, 0.983], [-0.886, -1.953, 0.416], [-1.685, -0.624, 1.282], [0.101, -2.532, 2.639], [-0.032, -0.838, 3.14], [1.806, -1.896, 0.926], [2.184, -0.54, 2.007]],
 "forces": [[-2.151, 2.455, 1.184], [-0.084, 0.112, 0.048], [-0.081, -0.019, -0.022], [0.031, 0.016, 0.019], [0.002, -0.045, -0.009], [0.023, 0.012, 0.002], [0.001, -0.024, -0.009], [0.0, 0.018, 0.02], [0.0, 0.006, -0.019], [-0.123, 0.099, 0.104], [2.531, -2.775, -1.393], [-0.122, 0.142, 0.059], [0.009, -0.002, 0.004], [-0.008, -0.006, -0.003], [-0.01, 0.0, 0.001], [0.004, 0.02, 0.005], [-0.005, 0.004, 0.005], [0.001, 0.005, 0.003], [-0.009, 0.002, 0.001], [-0.003, -0.013, 0.003], [0.001, -0.001, -0.005], [-0.005, 0.001, 0.004], [-0.001, -0.004, -0.001]]}

## FCCSSCCl

{"atoms": ["F", "C", "C", "S", "S", "C", "Cl", "H", "H", "H", "H", "H", "H"],
 "positions": [[-0.246, -0.665, 2.982], [0.019, 0.322, 2.048], [0.88, -0.229, 0.942], [0.078, -1.534, -0.036], [-1.439, -0.552, -0.959], [-0.68, 0.014, -2.48], [0.378, 1.445, -2.297], [0.54, 1.131, 2.56], [-0.932, 0.689, 1.663], [1.197, 0.571, 0.277], [1.766, -0.709, 1.361], [-0.016, -0.856, -2.953], [-1.487, 0.294, -3.152]],
 "forces": [[0.001, 0.007, -0.006], [-0.003, -0.01, 0.023], [0.007, -0.006, -0.011], [-0.013, 0.004, 0.012], [0.063, -0.026, -0.038], [1.451, -1.823, -0.977], [-0.02, -0.064, -0.012], [-0.003, 0.004, -0.002], [0.006, -0.003, -0.002], [0.002, 0.003, 0.0], [-0.011, 0.003, 0.0], [-1.522, 1.955, 1.045], [0.042, -0.047, -0.032]]}

## C=CC[C@H]1NC(=O)[C@@H]1[S@](C)=O

{"atoms": ["C", "C", "C", "C", "N", "C", "O", "C", "S", "C", "O", "H", "H", "H", "H", "H", "H", "H", "H", "H", "H", "H"],
 "positions": [[2.131, -2.376, -2.069], [1.635, -2.265, -0.838], [0.282, -1.703, -0.529], [0.397, -0.382, 0.208], [0.942, 0.719, -0.595], [-0.136, 1.54, -0.467], [-0.381, 2.656, -0.84], [-0.892, 0.466, 0.346], [-1.244, 0.914, 2.059], [-2.364, 2.265, 1.679], [0.004, 1.508, 2.594], [3.123, -2.766, -2.243], [1.55, -2.087, -2.935], [2.242, -2.56, 0.011], [-0.279, -1.551, -1.453], [-0.393, -2.536, 0.226], [0.921, -0.493, 1.159], [1.873, 0.901, -0.93], [-1.788, 0.057, -0.121], [-2.63, 2.712, 2.633], [-1.857, 2.979, 1.034], [-3.252, 1.861, 1.195]],
 "forces": [[-0.044, 0.013, -0.021], [-0.146, -0.101, 0.171], [-1.545, -2.062, 1.849], [-0.114, -0.126, 0.181], [-0.017, -0.064, -0.035], [-0.054, 0.049, -0.018], [0.02, -0.033, 0.012], [0.006, -0.008, -0.01], [0.029, 0.021, 0.014], [0.001, -0.014, 0.01], [-0.024, -0.017, -0.012], [0.014, 0.011, 0.005], [-0.004, -0.01, -0.007], [-0.002, 0.007, -0.008], [-0.115, -0.122, 0.081], [1.948, 2.445, -2.197], [0.002, 0.003, -0.006], [0.034, 0.01, -0.006], [0.005, -0.008, 0.007], [-0.002, -0.001, -0.01], [0.01, 0.006, 0.001], [-0.003, 0.0, -0.002]]}

## N#CC/C=C\CCC#N

{"atoms": ["N", "C", "C", "C", "C", "C", "C", "C", "N", "H", "H", "H", "H", "H", "H", "H", "H"],
 "positions": [[0.987, -4.028, 0.494], [0.435, -3.025, 0.336], [-0.252, -1.742, 0.156], [0.19, -0.737, 1.183], [0.658, 0.487, 0.934], [0.835, 1.12, -0.413], [-0.36, 2.013, -0.784], [-1.579, 1.216, -0.923], [-2.508, 0.536, -1.028], [-1.325, -1.915, 0.245], [-0.062, -1.362, -0.962], [0.098, -1.057, 2.213], [0.903, 1.111, 1.785], [0.972, 0.371, -1.192], [1.729, 1.742, -0.409], [-0.527, 2.768, -0.015], [-0.177, 2.533, -1.723]],
 "forces": [[-0.027, 0.04, 0.001], [0.026, 0.033, -0.074], [0.399, 0.723, -2.232], [0.025, 0.031, -0.103], [0.006, 0.016, -0.013], [0.006, -0.023, 0.001], [-0.022, 0.016, 0.0], [0.011, 0.012, 0.009], [-0.01, 0.0, -0.004], [0.005, 0.038, -0.094], [-0.435, -0.89, 2.494], [-0.002, -0.018, -0.001], [-0.003, -0.005, 0.003], [0.006, 0.025, 0.02], [0.011, 0.015, 0.001], [-0.002, -0.011, -0.002], [0.007, -0.003, -0.006]]}